# Computed isomers of C10H17ClO2 (gas phase, 298.15 K, ±0.01 eV)

{"isomer": "CC(C)[C@@H]1C[C@H](Cl)CC[C@@H]1C(=O)O", "relative_enthalpy_ev": 0.058}
{"isomer": "CC(C)[C@@H]1C[C@H](Cl)CC[C@H]1C(=O)O", "relative_enthalpy_ev": 0.000}
{"isomer": "CC(C)[C@@H]1C[C@@H](Cl)CC[C@H]1C(=O)O", "relative_enthalpy_ev": 0.027}
{"isomer": "CC(C)[C@@H]1C[C@@H](Cl)CC[C@@H]1C(=O)O", "relative_enthalpy_ev": 0.038}